## Calculated bond lengths and angles (gas phase, atoms numbered as in the SMILES, hydrogens last)

### O=C(N[C@@H]1[C@H]2CCCC[C@H]21)c1ccc2nccnc2c1

| bond | length (Å) |
| --- | --- |
| O1=C2 | 1.220 |
| C2-N3 | 1.357 |
| N3-C4 | 1.427 |
| C4-C5 | 1.495 |
| C5-C6 | 1.511 |
| C6-C7 | 1.527 |
| C7-C8 | 1.524 |
| C8-C9 | 1.527 |
| C9-C10 | 1.518 |
| C2-C11 | 1.501 |
| C11:C12 | 1.418 |
| C12:C13 | 1.368 |
| C13:C14 | 1.415 |
| C14:N15 | 1.363 |
| N15:C16 | 1.311 |
| C16:C17 | 1.418 |
| C17:N18 | 1.310 |
| N18:C19 | 1.363 |
| C19:C20 | 1.413 |
| C10-C4 | 1.503 |
| C20:C11 | 1.374 |
| C10-C5 | 1.515 |
| C19:C14 | 1.414 |

| angle | value (degrees) |
| --- | --- |
| O1-C2-N3 | 122.2 |
| O1-C2-C11 | 121.1 |
| N3-C2-C11 | 116.7 |
| C2-N3-C4 | 120.8 |
| N3-C4-C5 | 118.0 |
| N3-C4-C10 | 119.0 |
| C5-C4-C10 | 60.7 |
| C4-C5-C6 | 120.6 |
| C4-C5-C10 | 59.9 |
| C6-C5-C10 | 120.1 |
| C5-C6-C7 | 112.8 |
| C6-C7-C8 | 110.3 |
| C7-C8-C9 | 111.1 |
| C8-C9-C10 | 113.0 |

### O=C(N[C@H]1[C@H]2CCNC[C@@H]2C[C@H]2CCS[C@H]21)O/N=C/c1nn[nH]n1

| bond | length (Å) |
| --- | --- |
| O1=C2 | 1.195 |
| C2-N3 | 1.352 |
| N3-C4 | 1.447 |
| C4-C5 | 1.533 |
| C5-C6 | 1.525 |
| C6-C7 | 1.519 |
| C7-N8 | 1.458 |
| N8-C9 | 1.455 |
| C9-C10 | 1.523 |
| C10-C11 | 1.524 |
| C11-C12 | 1.528 |
| C12-C13 | 1.527 |
| C13-C14 | 1.527 |
| C14-S15 | 1.830 |
| S15-C16 | 1.818 |
| C2-O17 | 1.392 |
| O17-N18 | 1.393 |
| N18=C19 | 1.276 |
| C19-C20 | 1.454 |
| C20:N21 | 1.356 |
| N21:N22 | 1.306 |
| N22:N23 | 1.320 |
| N23:N24 | 1.318 |
| C16-C4 | 1.543 |
| N24:C20 | 1.329 |
| C10-C5 | 1.530 |
| C16-C12 | 1.536 |

| angle | value (degrees) |
| --- | --- |
| O1-C2-N3 | 127.9 |
| O1-C2-O17 | 125.3 |
| N3-C2-O17 | 106.8 |
| C2-N3-C4 | 121.4 |
| N3-C4-C5 | 111.2 |
| N3-C4-C16 | 113.9 |
| C5-C4-C16 | 110.1 |
| C4-C5-C6 | 112.4 |
| C4-C5-C10 | 111.0 |
| C6-C5-C10 | 111.6 |
| C5-C6-C7 | 110.9 |
| C6-C7-N8 | 109.0 |
| C7-N8-C9 | 110.9 |
| N8-C9-C10 | 110.1 |

### O=C(N[C@H]1[C@H]2CCNC[C@@H]2C[C@@H]2CCS[C@@H]21)O/N=C\c1nn[nH]n1

| bond | length (Å) |
| --- | --- |
| O1=C2 | 1.196 |
| C2-N3 | 1.352 |
| N3-C4 | 1.455 |
| C4-C5 | 1.527 |
| C5-C6 | 1.524 |
| C6-C7 | 1.526 |
| C7-N8 | 1.460 |
| N8-C9 | 1.456 |
| C9-C10 | 1.529 |
| C10-C11 | 1.523 |
| C11-C12 | 1.528 |
| C12-C13 | 1.526 |
| C13-C14 | 1.530 |
| C14-S15 | 1.825 |
| S15-C16 | 1.828 |
| C2-O17 | 1.390 |
| O17-N18 | 1.388 |
| N18=C19 | 1.279 |
| C19-C20 | 1.458 |
| C20:N21 | 1.361 |
| N21:N22 | 1.302 |
| N22:N23 | 1.320 |
| N23:N24 | 1.320 |
| C16-C4 | 1.534 |
| N24:C20 | 1.333 |
| C10-C5 | 1.529 |
| C16-C12 | 1.532 |

| angle | value (degrees) |
| --- | --- |
| O1-C2-N3 | 127.6 |
| O1-C2-O17 | 125.5 |
| N3-C2-O17 | 106.9 |
| C2-N3-C4 | 121.1 |
| N3-C4-C5 | 110.6 |
| N3-C4-C16 | 109.3 |
| C5-C4-C16 | 112.4 |
| C4-C5-C6 | 112.9 |
| C4-C5-C10 | 111.5 |
| C6-C5-C10 | 111.1 |
| C5-C6-C7 | 110.3 |
| C6-C7-N8 | 113.5 |
| C7-N8-C9 | 111.5 |
| N8-C9-C10 | 114.8 |

### O=C(N[C@H]1[C@@H]2CCS[C@@H]21)c1cncc2c1nnn2C(F)(F)F

| bond | length (Å) |
| --- | --- |
| O1=C2 | 1.218 |
| C2-N3 | 1.355 |
| N3-C4 | 1.428 |
| C4-C5 | 1.504 |
| C5-C6 | 1.508 |
| C6-C7 | 1.530 |
| C7-S8 | 1.821 |
| S8-C9 | 1.784 |
| C2-C10 | 1.500 |
| C10:C11 | 1.384 |
| C11:N12 | 1.353 |
| N12:C13 | 1.322 |
| C13:C14 | 1.400 |
| C14:C15 | 1.391 |
| C15:N16 | 1.382 |
| N16:N17 | 1.283 |
| N17:N18 | 1.358 |
| N18-C19 | 1.428 |
| C19-F20 | 1.326 |
| C19-F21 | 1.314 |
| C19-F22 | 1.325 |
| C9-C4 | 1.502 |
| C15:C10 | 1.401 |
| C9-C5 | 1.503 |
| N18:C14 | 1.373 |

| angle | value (degrees) |
| --- | --- |
| O1-C2-N3 | 123.6 |
| O1-C2-C10 | 120.8 |
| N3-C2-C10 | 115.6 |
| C2-N3-C4 | 120.6 |
| N3-C4-C5 | 117.1 |
| N3-C4-C9 | 117.1 |
| C5-C4-C9 | 60.0 |
| C4-C5-C6 | 119.1 |
| C4-C5-C9 | 59.9 |
| C6-C5-C9 | 111.4 |
| C5-C6-C7 | 108.0 |
| C6-C7-S8 | 107.0 |
| C7-S8-C9 | 91.9 |
| S8-C9-C4 | 118.0 |

### O=C(N[C@H]1C[C@H](B(O)O)CN1)[C@@H]1CCN[C@H]2NC[C@H]2C1

| bond | length (Å) |
| --- | --- |
| O1=C2 | 1.225 |
| C2-N3 | 1.352 |
| N3-C4 | 1.458 |
| C4-C5 | 1.529 |
| C5-C6 | 1.539 |
| C6-B7 | 1.569 |
| B7-O8 | 1.369 |
| B7-O9 | 1.367 |
| C6-C10 | 1.524 |
| C10-N11 | 1.475 |
| C2-C12 | 1.518 |
| C12-C13 | 1.529 |
| C13-C14 | 1.524 |
| C14-N15 | 1.469 |
| N15-C16 | 1.452 |
| C16-N17 | 1.472 |
| N17-C18 | 1.487 |
| C18-C19 | 1.543 |
| C19-C20 | 1.515 |
| N11-C4 | 1.458 |
| C20-C12 | 1.543 |
| C19-C16 | 1.553 |

| angle | value (degrees) |
| --- | --- |
| O1-C2-N3 | 121.7 |
| O1-C2-C12 | 122.3 |
| N3-C2-C12 | 116.0 |
| C2-N3-C4 | 122.1 |
| N3-C4-C5 | 111.8 |
| N3-C4-N11 | 107.5 |
| C5-C4-N11 | 105.6 |
| C4-C5-C6 | 102.9 |
| C5-C6-B7 | 112.1 |
| C5-C6-C10 | 100.7 |
| B7-C6-C10 | 116.4 |
| C6-B7-O8 | 118.3 |
| C6-B7-O9 | 118.0 |
| O8-B7-O9 | 123.6 |